Computed positions (Å), relaxed molecules. Atoms in the order of the SMILES, hydrogens last

OB(O)CO[SiH2][SiH3]

atom  x (Å)   y (Å)   z (Å)
O1    -1.028  -0.538  -2.778
B2    -1.620  -0.767  -1.581
O3    -2.751  -1.513  -1.491
C4    -0.991  -0.163  -0.262
O5    0.190   0.572   -0.623
Si6   1.052   1.379   0.524
Si7   1.995   -0.058  2.107
H8    -0.246  0.009   -2.645
H9    -3.043  -1.829  -2.347
H10   -1.706  0.495   0.242
H11   -0.744  -0.958  0.448
H12   2.102   2.112   -0.205
H13   0.174   2.347   1.224
H14   0.950   -0.817  2.825
H15   2.750   0.745   3.094
H16   2.918   -1.017  1.467

N#CC/C=C\[C@@H]1C[C@@H]1Br

C4=C5 Z: C3 and C6 on the same side

atom  x (Å)   y (Å)   z (Å)
N1    1.852   2.660   0.236
C2    1.656   1.664   0.790
C3    1.380   0.393   1.465
C4    -0.095  0.172   1.706
C5    -0.987  0.054   0.721
C6    -0.635  0.182   -0.715
C7    -1.426  -0.562  -1.759
C8    -0.017  -0.964  -1.479
Br9   0.331   -2.627  -0.613
H10   1.930   0.382   2.403
H11   1.779   -0.409  0.842
H12   -0.418  0.088   2.733
H13   -2.023  -0.133  0.974
H14   -0.244  1.149   -1.005
H15   -2.197  -1.225  -1.393
H16   -1.635  -0.081  -2.703
H17   0.752   -0.741  -2.202

CC(=O)CC(O)(O)[C@@H]1CO1

atom  x (Å)   y (Å)   z (Å)
C1    0.908   2.580   -0.838
C2    -0.354  1.812   -0.593
O3    -1.359  1.984   -1.255
C4    -0.329  0.752   0.491
C5    -0.566  -0.619  -0.144
O6    -1.840  -0.717  -0.704
O7    0.446   -0.772  -1.107
C8    -0.485  -1.727  0.884
C9    0.804   -2.280  1.285
O10   -0.048  -2.981  0.366
H11   1.254   3.045   0.086
H12   0.753   3.330   -1.606
H13   1.676   1.872   -1.153
H14   -1.132  0.953   1.199
H15   0.626   0.749   1.014
H16   -2.016  0.113   -1.170
H17   0.389   -1.686  -1.409
H18   -1.330  -1.785  1.558
H19   0.901   -2.747  2.255
H20   1.704   -1.877  0.841

N#C[C@@H](CCCO)C(F)(F)F

C3 [C@@H]: H12, C4, C8 clockwise seen from C2

atom  x (Å)   y (Å)   z (Å)
N1    -2.171  -1.484  -1.043
C2    -1.116  -1.315  -0.603
C3    0.203   -1.012  -0.043
C4    0.123   0.146   0.965
C5    -0.563  1.398   0.431
C6    0.139   2.057   -0.744
O7    0.139   1.256   -1.919
C8    0.793   -2.257  0.596
F9    0.065   -2.686  1.629
F10   0.885   -3.258  -0.277
F11   2.024   -2.000  1.050
H12   0.852   -0.744  -0.876
H13   -0.410  -0.206  1.848
H14   1.143   0.383   1.271
H15   -1.594  1.168   0.152
H16   -0.618  2.125   1.243
H17   1.191   2.226   -0.509
H18   -0.314  3.031   -0.946
H19   -0.766  1.170   -2.228

CP(C)c1ccnc(O)n1

atom  x (Å)   y (Å)   z (Å)
C1    0.262   -2.408  0.655
P2    0.895   -1.418  -0.755
C3    -0.547  -1.572  -1.880
C4    0.517   0.262   -0.081
C5    1.500   1.246   -0.062
C6    1.146   2.482   0.461
N7    -0.075  2.734   0.930
C8    -0.934  1.716   0.859
O9    -2.170  1.943   1.323
N10   -0.717  0.499   0.385
H11   0.945   -2.326  1.499
H12   0.223   -3.453  0.351
H13   -0.730  -2.073  0.954
H14   -0.606  -2.604  -2.227
H15   -1.471  -1.302  -1.369
H16   -0.409  -0.929  -2.748
H17   2.493   1.051   -0.438
H18   1.854   3.298   0.511
H19   -2.178  2.856   1.631

Nc1ccc(-c2ccnc([N+](=O)[O-])n2)cc1

atom  x (Å)   y (Å)   z (Å)
N1    3.662   -0.783  2.558
C2    2.562   -0.609  1.737
C3    2.564   -1.105  0.429
C4    1.482   -0.887  -0.406
C5    0.368   -0.163  0.029
C6    -0.791  0.081   -0.836
C7    -0.941  -0.479  -2.111
C8    -2.084  -0.175  -2.825
N9    -3.054  0.614   -2.341
C10   -2.786  1.078   -1.140
N11   -3.834  1.968   -0.570
O12   -4.988  1.593   -0.679
O13   -3.452  2.995   -0.040
N14   -1.751  0.893   -0.358
C15   0.378   0.342   1.335
C16   1.453   0.122   2.175
H17   3.487   -0.698  3.544
H18   4.259   -1.559  2.333
H19   3.420   -1.660  0.069
H20   1.524   -1.286  -1.409
H21   -0.200  -1.136  -2.537
H22   -2.247  -0.574  -3.817
H23   -0.473  0.908   1.680
H24   1.441   0.520   3.181

C/N=C(/C[SiH3])C(F)(F)F

N2=C3 E: C1 and C4 on opposite sides

atom  x (Å)   y (Å)   z (Å)
C1    -2.045  -1.324  -0.678
N2    -0.643  -1.263  -0.305
C3    -0.138  -0.294  0.335
C4    1.328   -0.277  0.644
Si5   2.319   0.711   -0.621
C6    -0.944  0.927   0.794
F7    -0.190  1.793   1.476
F8    -1.464  1.592   -0.243
F9    -1.954  0.573   1.596
H10   -2.089  -1.468  -1.757
H11   -2.652  -0.463  -0.411
H12   -2.469  -2.216  -0.219
H13   1.520   0.130   1.635
H14   1.681   -1.307  0.610
H15   1.815   2.094   -0.698
H16   3.737   0.724   -0.214
H17   2.186   0.069   -1.941

CC(=O)C[C@@H](O)[C@@H](O)CC(C)(C)C

C5 [C@@H]: H19, O6, C7 clockwise seen from C4
C7 [C@@H]: H21, O8, C9 clockwise seen from C5

atom  x (Å)   y (Å)   z (Å)
C1    -1.656  3.182   -2.591
C2    -0.990  2.310   -1.567
O3    -1.171  2.492   -0.378
C4    -0.120  1.196   -2.107
C5    1.166   0.873   -1.341
O6    1.993   2.020   -1.308
C7    1.033   0.303   0.082
O8    0.865   1.354   1.020
C9    -0.036  -0.776  0.178
C10   0.021   -1.726  1.384
C11   1.340   -2.498  1.400
C12   -0.147  -0.979  2.706
C13   -1.127  -2.725  1.233
H14   -0.887  3.775   -3.088
H15   -2.136  2.572   -3.358
H16   -2.379  3.838   -2.117
H17   0.166   1.452   -3.128
H18   -0.759  0.311   -2.178
H19   1.683   0.115   -1.934
H20   1.920   2.358   -0.406
H21   2.011   -0.121  0.319
H22   0.021   1.781   0.800
H23   0.025   -1.393  -0.727
H24   -1.017  -0.288  0.159
H25   2.191   -1.843  1.587
H26   1.505   -3.015  0.452
H27   1.325   -3.248  2.193
H28   0.664   -0.275  2.873
H29   -0.169  -1.692  3.532
H30   -1.082  -0.417  2.719
H31   -1.135  -3.427  2.067
H32   -1.029  -3.299  0.309
H33   -2.089  -2.210  1.215